**Computed bond dissociation enthalpies (isolated molecules, 298.15 K, machine-learned potential, ±0.5 kcal/mol)**

**N#Cc1cc(F)[nH]n1**

bond,radicals formed,bond dissociation enthalpy (kcal/mol)
N-H,N#CC1=N[N]C(F)=C1 + [H] (hydrogen atom),103.0
C-H,N#Cc1[c]c(F)[nH]n1 + [H] (hydrogen atom),123.5
C-F,N#Cc1c[c][nH]n1 + [F] (fluorine atom),127.8
C-C,[C]#N + Fc1c[c]n[nH]1,135.3

**N#Cc1cc(S)n[nH]1**

bond,radicals formed,bond dissociation enthalpy (kcal/mol)
S-H,N#Cc1cc([S])n[nH]1 + [H] (hydrogen atom),82.1
C-S,N#Cc1c[c]n[nH]1 + [SH] (sulfanyl radical),92.4
N-H,N#CC1=CC(S)=N[N]1 + [H] (hydrogen atom),98.1
C-H,N#Cc1[c]c(S)n[nH]1 + [H] (hydrogen atom),122.4
C-C,[C]#N + Sc1c[c][nH]n1,137.4

**NCc1cc(F)[nH]n1**

bond,radicals formed,bond dissociation enthalpy (kcal/mol)
C-N,[NH2] (amino radical) + [CH2]c1cc(F)[nH]n1,75.4
C-H,N[CH]c1cc(F)[nH]n1 + [H] (hydrogen atom),81.0
N-H,NCC1=N[N]C(F)=C1 + [H] (hydrogen atom),99.5
N-H,[NH]Cc1cc(F)[nH]n1 + [H] (hydrogen atom),100.3
C-C,[CH2]N + Fc1c[c]n[nH]1,101.1
C-H,NCc1[c]c(F)[nH]n1 + [H] (hydrogen atom),121.8
C-F,NCc1c[c][nH]n1 + [F] (fluorine atom),127.8

**NCc1cc(S)n[nH]1**

bond,radicals formed,bond dissociation enthalpy (kcal/mol)
C-N,[NH2] (amino radical) + [CH2]c1cc(S)n[nH]1,74.6
S-H,NCc1cc([S])n[nH]1 + [H] (hydrogen atom),80.3
C-H,N[CH]c1cc(S)n[nH]1 + [H] (hydrogen atom),83.7
C-S,NCc1c[c]n[nH]1 + [SH] (sulfanyl radical),92.1
N-H,NCC1=CC(S)=N[N]1 + [H] (hydrogen atom),98.1
N-H,[NH]Cc1cc(S)n[nH]1 + [H] (hydrogen atom),100.3
C-C,[CH2]N + Sc1c[c][nH]n1,104.6
C-H,NCc1[c]c(S)n[nH]1 + [H] (hydrogen atom),121.0

**Nc1cc(Br)n[nH]1**

bond,radicals formed,bond dissociation enthalpy (kcal/mol)
C-Br,Nc1c[c]n[nH]1 + [Br] (bromine atom),84.4
N-H,[NH]c1cc(Br)n[nH]1 + [H] (hydrogen atom),85.2
N-H,NC1=CC(Br)=N[N]1 + [H] (hydrogen atom),89.8
C-N,[NH2] (amino radical) + Brc1c[c][nH]n1,109.2
C-H,Nc1[c]c(Br)n[nH]1 + [H] (hydrogen atom),122.0

**Nc1cc(F)n[nH]1**

bond,radicals formed,bond dissociation enthalpy (kcal/mol)
N-H,[NH]c1cc(F)n[nH]1 + [H] (hydrogen atom),85.0
N-H,NC1=CC(F)=N[N]1 + [H] (hydrogen atom),89.9
C-N,[NH2] (amino radical) + Fc1c[c][nH]n1,109.4
C-H,Nc1[c]c(F)n[nH]1 + [H] (hydrogen atom),122.3
C-F,Nc1c[c]n[nH]1 + [F] (fluorine atom),129.4

**Nc1cc(S)n[nH]1**

bond,radicals formed,bond dissociation enthalpy (kcal/mol)
S-H,Nc1cc([S])n[nH]1 + [H] (hydrogen atom),80.4
N-H,[NH]c1cc(S)n[nH]1 + [H] (hydrogen atom),84.4
N-H,NC1=CC(S)=N[N]1 + [H] (hydrogen atom),86.7
C-S,Nc1c[c]n[nH]1 + [SH] (sulfanyl radical),91.7
C-N,[NH2] (amino radical) + Sc1c[c][nH]n1,109.0
C-H,Nc1[c]c(S)n[nH]1 + [H] (hydrogen atom),121.3

**O=Cc1cc(F)[nH]n1**

bond,radicals formed,bond dissociation enthalpy (kcal/mol)
C-H,O=[C]c1cc(F)[nH]n1 + [H] (hydrogen atom),92.5
C-C,[CH]=O (formyl radical) + Fc1c[c]n[nH]1,103.3
N-H,O=CC1=N[N]C(F)=C1 + [H] (hydrogen atom),104.1
C-H,O=Cc1[c]c(F)[nH]n1 + [H] (hydrogen atom),123.6
C-F,O=Cc1c[c][nH]n1 + [F] (fluorine atom),127.9